## Heats of reaction, computed (isolated molecules, 298.15 K, machine-learned potential, ±0.9 kcal/mol)

reaction	ΔH (kcal/mol)
CP(C)C1CCCC1(C)C#CC1([Si](C)(C)C)CC1 + methane, C = C#CC1([Si](C)(C)C)CC1 + CP(C)C1CCCC1(C)C	8.2
CP(C)C1CCCC1(C)C#CC1([Si](C)(C)C)CC1 + chlorine, ClCl = CP(C)C1CC(Cl)CC1(C)C#CC1([Si](C)(C)C)CC1 + hydrogen chloride, Cl	-31.9
CP(C)C1CCCC1(C)C#CC1([Si](C)(C)C)CC1 + hydrogen, [H][H] = CP(C)C1CCCC1(C)C#CC(C)(C)[Si](C)(C)C	-34.2
CP(C)C1CCCC1(C)C#CC1([Si](C)(C)C)CC1 + chlorine, ClCl = CP(C)C1(Cl)CCCC1(C)C#CC1([Si](C)(C)C)CC1 + hydrogen chloride, Cl	-30.6
CP(C)C1CCCC1F + chlorine, ClCl = CP(C)C1CCC(Cl)C1F + hydrogen chloride, Cl	-29.5
CP(C)C1CCCC1F + chlorine, ClCl = CP(C)C1C(F)CCC1Cl + hydrogen chloride, Cl	-30.4